Distorted molecules, computed positions (Å), relaxed positions (Å), forces (meV/Å, ±9) and work on the way back, half of force times distance (meV). Atoms in the order of the SMILES, hydrogens last

S[C@H]1C=C[C@H](c2ccncc2)C=C1

atom x y z x0 y0 z0 Fx Fy Fz work
S1 0.275 -4.019 -1.893 0.266 -4.028 -1.865 -565 -272 389 9
C2 0.600 -2.259 -1.668 0.624 -2.240 -1.644 1566 873 948 38
C3 -0.595 -1.383 -1.835 -0.615 -1.429 -1.831 -185 -1461 -1454 33
C4 -1.122 -0.644 -0.883 -1.124 -0.642 -0.882 70 844 515 1
C5 -0.478 -0.423 0.462 -0.501 -0.445 0.470 -1094 -2079 8 35
C6 -0.284 0.999 0.738 -0.280 1.029 0.747 882 2539 -488 38
C7 -0.939 1.703 1.766 -0.913 1.677 1.799 -200 -3109 281 42
C8 -0.646 2.975 2.022 -0.673 3.032 2.006 -342 4094 856 114
N9 0.162 3.772 1.248 0.139 3.766 1.245 -1345 -235 2035 13
C10 0.716 3.156 0.265 0.745 3.134 0.234 1550 -1069 -2317 70
C11 0.567 1.788 -0.058 0.572 1.787 -0.052 -821 -407 840 1
C12 0.787 -1.232 0.591 0.784 -1.208 0.615 -94 2178 3484 68
C13 1.310 -2.000 -0.306 1.295 -1.996 -0.333 -502 -1287 -3030 42
H14 -0.571 -4.130 -0.837 -0.565 -4.121 -0.821 288 -14 -384 -2
H15 1.319 -2.062 -2.491 1.323 -2.050 -2.464 -282 -26 402 5
H16 -1.102 -1.525 -2.805 -1.121 -1.530 -2.782 180 337 614 5
H17 -2.008 -0.076 -1.096 -2.038 -0.093 -1.077 -297 140 34 4
H18 -1.202 -0.814 1.220 -1.205 -0.803 1.230 448 219 -306 -1
H19 -1.577 1.136 2.451 -1.587 1.140 2.455 29 299 -259 0
H20 -1.158 3.551 2.845 -1.159 3.551 2.823 646 -918 -824 9
H21 1.380 3.749 -0.366 1.401 3.740 -0.377 -148 -66 77 -2
H22 1.064 1.326 -0.898 1.092 1.335 -0.887 200 200 -75 3
H23 1.313 -1.063 1.590 1.315 -1.086 1.551 -604 -378 -1432 32
H24 2.218 -2.522 -0.134 2.225 -2.519 -0.160 617 -402 87 0

Sum of the work: 557 meV. Energy above the relaxed shape: 553 meV

COC/C=C\N(C)CCOC

atom x y z x0 y0 z0 Fx Fy Fz work
C1 -3.326 -0.214 -1.786 -3.374 -0.045 -1.809 4182 7201 -5161 567
O2 -2.168 -0.813 -1.478 -2.166 -0.683 -1.467 2312 -1322 -1217 -90
C3 -1.068 -0.233 -2.163 -1.030 -0.022 -2.026 -9556 10402 -1303 827
C4 -0.767 1.486 -1.646 -0.796 1.382 -1.561 5218 -9942 7759 771
C5 -0.069 1.833 -0.487 -0.148 1.795 -0.449 -867 1724 1044 21
N6 0.594 1.111 0.647 0.398 1.087 0.591 -4003 -435 -5623 555
C7 1.083 1.894 1.734 0.980 1.846 1.682 -3320 -1787 2423 151
C8 -0.290 -0.370 0.901 -0.079 -0.237 0.949 14796 6266 8912 2192
C9 1.016 -1.164 0.624 0.950 -1.327 0.752 -4441 -3668 10937 1145
O10 2.047 -1.246 1.883 2.006 -1.138 1.671 -784 549 -4218 493
C11 3.086 -2.265 1.501 3.018 -2.103 1.504 1157 8392 -1951 637
H12 -3.550 0.005 -2.911 -3.501 -0.002 -2.897 884 -977 1208 34
H13 -4.128 -0.577 -1.487 -4.181 -0.632 -1.379 -6602 -4099 3398 471
H14 -3.285 0.851 -1.457 -3.416 0.972 -1.412 -166 -428 322 -8
H15 -1.068 0.134 -3.200 -1.135 -0.018 -3.116 -1124 -1489 -125 146
H16 -0.311 -0.631 -1.952 -0.186 -0.664 -1.781 10754 -6355 3037 1037
H17 -1.186 2.105 -2.174 -1.123 2.178 -2.214 -4105 6660 -5352 221
H18 -0.182 2.982 -0.273 0.010 2.863 -0.349 761 -1945 -407 204
H19 1.772 1.249 2.262 1.737 1.242 2.173 785 442 20 -16
H20 1.413 2.820 1.371 1.452 2.744 1.291 811 1101 -229 -17
H21 0.222 2.048 2.524 0.226 2.136 2.422 1315 275 -1163 74
H22 -0.201 -0.146 2.047 -0.363 -0.229 2.006 -1809 -1481 -1985 249
H23 -0.915 -0.622 0.291 -0.970 -0.474 0.372 -7897 -1843 -6138 -168
H24 1.356 -1.329 -0.241 1.340 -1.300 -0.272 3352 171 -6746 80
H25 0.627 -2.178 0.918 0.481 -2.306 0.915 47 -63 -837 2
H26 3.750 -1.925 2.223 3.782 -1.906 2.249 2006 -141 1073 45
H27 3.565 -2.156 0.481 3.462 -2.040 0.506 -989 -53 1053 61
H28 2.748 -3.111 1.727 2.626 -3.115 1.648 -2714 -7156 1271 130

Sum of the work: 9813 meV. Energy above the relaxed shape: 10136 meV